# Computed conformers (gas phase, atoms numbered as in the SMILES, hydrogens last, machine-learned potential, ±0.1 kcal/mol)

## O=C(CCc1ccccc1)OCCl

conformer: shape | ΔE (kcal/mol)
1: O1-C2-C3-C4 -27°; C2-C3-C4-C5 -69°; C3-C4-C5-C6 -81°; O1-C2-O11-C12 -3°; C2-O11-C12-Cl13 -84° | 0.00
2: O1-C2-C3-C4 31°; C2-C3-C4-C5 68°; C3-C4-C5-C6 -98°; O1-C2-O11-C12 3°; C2-O11-C12-Cl13 84° | 0.00
3: O1-C2-C3-C4 45°; C2-C3-C4-C5 67°; C3-C4-C5-C6 -91°; O1-C2-O11-C12 -3°; C2-O11-C12-Cl13 -84° | 0.20
4: O1-C2-C3-C4 -39°; C2-C3-C4-C5 -67°; C3-C4-C5-C6 -81°; O1-C2-O11-C12 -1°; C2-O11-C12-Cl13 180° | 1.78
5: O1-C2-C3-C4 -27°; C2-C3-C4-C5 -72°; C3-C4-C5-C6 -84°; O1-C2-O11-C12 -1°; C2-O11-C12-Cl13 -176° | 1.78

## CC(=O)[C@H]1C[C@H]([N+](=O)[O-])C[C@H](/C=N/O)O1

1: C1-C2-C4-C5 -170°; C5-C6-N7-O8 -54°; C10-C11-C12-N13 116°; C12-N13-O14-H27 -179°; C2 on C4 axial; N7 on C6 equatorial; C12 on C11 equatorial | 0.00
2: C1-C2-C4-C5 -171°; C5-C6-N7-O8 144°; C10-C11-C12-N13 11°; C12-N13-O14-H27 179°; C2 on C4 axial; N7 on C6 equatorial; C12 on C11 equatorial | 0.57
3: C1-C2-C4-C5 86°; C5-C6-N7-O8 -60°; C10-C11-C12-N13 112°; C12-N13-O14-H27 -179°; C2 on C4 axial; N7 on C6 equatorial; C12 on C11 equatorial | 2.52

## CC(=O)[C@H]1C[C@H]([N+](=O)[O-])C[C@H](/C=N\O)O1

1: C1-C2-C4-C5 -170°; C5-C6-N7-O8 -49°; C10-C11-C12-N13 79°; C12-N13-O14-H27 178°; C2 on C4 axial; N7 on C6 equatorial; C12 on C11 equatorial | 0.00
2: C1-C2-C4-C5 -160°; C5-C6-N7-O8 -7°; C10-C11-C12-N13 72°; C12-N13-O14-H27 180°; C2 on C4 equatorial; N7 on C6 axial; C12 on C11 axial | 1.93
3: C1-C2-C4-C5 56°; C5-C6-N7-O8 -61°; C10-C11-C12-N13 75°; C12-N13-O14-H27 177°; C2 on C4 axial; N7 on C6 equatorial; C12 on C11 equatorial | 1.95
4: C1-C2-C4-C5 -156°; C5-C6-N7-O8 136°; C10-C11-C12-N13 77°; C12-N13-O14-H27 178° | 4.78

## C=C[C@H](S)OC(=O)CCC

1: C1-C2-C3-S4 117°; C2-C3-S4-H15 162°; C2-C3-O5-C6 -164°; C3-O5-C6-O7 3°; O5-C6-C8-C9 -164° | 0.00
2: C1-C2-C3-S4 118°; C2-C3-S4-H15 162°; C2-C3-O5-C6 -164°; C3-O5-C6-O7 0°; O5-C6-C8-C9 151° | 0.09
3: C1-C2-C3-S4 -114°; C2-C3-S4-H15 171°; C2-C3-O5-C6 -163°; C3-O5-C6-O7 -1°; O5-C6-C8-C9 166° | 0.70
4: C1-C2-C3-S4 -115°; C2-C3-S4-H15 171°; C2-C3-O5-C6 -164°; C3-O5-C6-O7 0°; O5-C6-C8-C9 -176° | 0.80
5: C1-C2-C3-S4 -115°; C2-C3-S4-H15 170°; C2-C3-O5-C6 -163°; C3-O5-C6-O7 0°; O5-C6-C8-C9 -59° | 1.40